**Computed reaction thermochemistry (gas phase, 298.15 K, machine-learned potential, ±3 kJ/mol)**

reaction                                                                                       type                                                 reaction enthalpy (kJ/mol)  ΔG (kJ/mol)
CN(C)c1c[nH]c(O)n1 + O[N+](=O)[O-] (nitric acid) = CN(C)c1nc(O)[nH]c1[N+](=O)[O-] + O (water)  nitration of the aromatic ring with nitric acid      -128                        -124
CN(C)c1c[nH]c(O)n1 + ClCl (chlorine) = CN(CCl)c1c[nH]c(O)n1 + Cl (hydrogen chloride)           chlorination of a saturated carbon                   -143                        -141
CN(C)c1c[nH]c(O)n1 + ClCl (chlorine) = CN(C)c1nc(O)[nH]c1Cl + Cl (hydrogen chloride)           chlorination of the aromatic ring                    -97                         -96
CC(C)C(C(=O)O)C(=O)O + CN (methylamine) = CNC(=O)C(C(=O)O)C(C)C + O (water)                    condensation of the acid with methylamine            -42                         -42
CC(C)C(C(=O)O)C(=O)O + C (methane) = CC(C)C (isobutane) + O=C(O)CC(=O)O (malonic acid)         exchange of groups with methane                      14                          5
CC(C)C(C(=O)O)C(=O)O + CO (methanol) = COC(=O)C(C(=O)O)C(C)C + O (water)                       esterification with methanol                         -24                         -18
CC(C)C(C(=O)O)C(=O)O = CC(C)CC(=O)O + O=C=O (carbon dioxide)                                   loss of carbon dioxide                               -42                         -90
CC(C)C(C(=O)O)C(=O)O + ClCl (chlorine) = CC(C)(Cl)C(C(=O)O)C(=O)O + Cl (hydrogen chloride)     chlorination of a saturated carbon                   -125                        -122
CC(C)C(C(=O)O)C(=O)O + ClCl (chlorine) = CC(C)C(Cl)(C(=O)O)C(=O)O + Cl (hydrogen chloride)     chlorination of a saturated carbon                   -96                         -94
NCc1csc(C=O)n1 + C#N (hydrogen cyanide) = N#CC(O)c1nc(CN)cs1                                   addition of hydrogen cyanide to the carbonyl group   -40                         6
NCc1csc(C=O)n1 + CO (methanol) = COC(O)c1nc(CN)cs1                                             addition of methanol to the carbonyl group           -42                         12
NCc1csc(C=O)n1 + [H][H] (hydrogen) = NCc1csc(CO)n1                                             hydrogenation of the C=O bond                        -70                         -35
NCc1csc(C=O)n1 + C (methane) = CN (methylamine) + Cc1csc(C=O)n1                                exchange of groups with methane                      17                          8
NCc1csc(C=O)n1 + NO (hydroxylamine) = NCc1csc(C=NO)n1 + O (water)                              oxime formation                                      -58                         -51
NCc1csc(C=O)n1 + ClCl (chlorine) = NCc1nc(C=O)sc1Cl + Cl (hydrogen chloride)                   chlorination of the aromatic ring                    -100                        -98
NCc1csc(C=O)n1 + O (water) = NCc1csc(C(O)O)n1                                                  hydration of the carbonyl group                      -20                         27
NCc1csc(C=O)n1 + ClCl (chlorine) = NC(Cl)c1csc(C=O)n1 + Cl (hydrogen chloride)                 chlorination of a saturated carbon                   -140                        -136
CC(=O)NCSCC#N + C (methane) = CC#N (acetonitrile) + CSCNC(C)=O                                 exchange of groups with methane                      5                           -5
CC(=O)NCSCC#N + O (water) = CC(=O)NCSCC(N)=O                                                   addition of water to the C≡N bond                    -81                         -36
CC(=O)NCSCC#N + O (water) = CC(=O)O (acetic acid) + N#CCSCN                                    hydrolysis of the C(=O)-N bond                       27                          17
CC(=O)NCSCC#N + ClCl (chlorine) = N#CCSCNC(=O)CCl + Cl (hydrogen chloride)                     chlorination of a saturated carbon                   -100                        -98
CC(=O)NCSCC#N + OO (hydrogen peroxide) = CC(=O)NCS(=O)CC#N + O (water)                         oxidation of the sulfur atom with hydrogen peroxide  -205                        -202
CC(=O)NCSCC#N + ClCl (chlorine) = CC(=O)NCSC(Cl)C#N + Cl (hydrogen chloride)                   chlorination of a saturated carbon                   -91                         -91